A relaxed molecule, calculated positions (Å). Atoms in the order of the SMILES, hydrogens last

atom,x (Å),y (Å),z (Å)
C1,-1.30,1.35,0.33
C2,-0.79,0.23,1.23
C3,-1.95,-0.69,1.62
C4,-0.18,0.84,2.50
C5,0.27,-0.60,0.56
C6,0.77,-0.43,-0.67
C7,1.80,-1.32,-1.17
N8,2.36,-1.27,-2.32
C9,2.03,-0.25,-3.21
O10,2.40,0.89,-3.13
O11,1.31,-0.73,-4.23
H12,-2.06,1.93,0.86
H13,-1.76,0.95,-0.58
H14,-0.50,2.03,0.05
H15,-2.41,-1.13,0.74
H16,-1.60,-1.50,2.27
H17,-2.71,-0.12,2.16
H18,0.65,1.50,2.26
H19,0.19,0.05,3.17
H20,-0.93,1.41,3.04
H21,0.65,-1.42,1.16
H22,0.43,0.38,-1.31
H23,2.14,-2.11,-0.50
H24,1.19,0.02,-4.84

Bonds of each atom but hydrogen, with their lengths:
C1: C2 1.52, H12 1.09, H13 1.10, H14 1.09
C2: C1 1.52, C3 1.53, C4 1.54, C5 1.50
C3: C2 1.53, H15 1.09, H16 1.10, H17 1.09
C4: C2 1.54, H18 1.09, H19 1.10, H20 1.09
C5: C2 1.50, C6 1.34, H21 1.08
C6: C5 1.34, C7 1.45, H22 1.09
C7: C6 1.45, N8 1.28, H23 1.09
N8: C7 1.28, C9 1.39
C9: N8 1.39, O10 1.20, O11 1.34
O10: C9 1.20
O11: C9 1.34, H24 0.97

Double bonds: C5=C6, C7=N8, C9=O10

SMILES: CC(C)(C)/C=C/C=N\C(=O)O